# Deprotonation enthalpies of CC(=O)C1CN(Cl)CCO1, computed (isolated molecules, 298.15 K, ±2 kJ/mol)

ion formed               atom  deprotonation enthalpy (kJ/mol)
CC(=O)[C-]1CN(Cl)CCO1    C     1498
[CH2-]C(=O)C1CN(Cl)CCO1  C     1513